## Computed conformers of COC/C=C\c1cccc([N+](=O)[O-])c1 (gas phase, atoms numbered as in the SMILES, hydrogens last, ±0.1 kcal/mol)

conformer	shape	energy above the lowest (kcal/mol)
1	C1-O2-C3-C4 -177°; O2-C3-C4-C5 90°; C4-C5-C6-C7 147°; C9-C10-N11-O12 6°	0.00
2	C1-O2-C3-C4 -178°; O2-C3-C4-C5 -95°; C4-C5-C6-C7 39°; C9-C10-N11-O12 179°	0.60
3	C1-O2-C3-C4 179°; O2-C3-C4-C5 152°; C4-C5-C6-C7 -151°; C9-C10-N11-O12 -1°	0.67
4	C1-O2-C3-C4 180°; O2-C3-C4-C5 -150°; C4-C5-C6-C7 148°; C9-C10-N11-O12 2°	0.67
5	C1-O2-C3-C4 -72°; O2-C3-C4-C5 140°; C4-C5-C6-C7 38°; C9-C10-N11-O12 179°	1.28